Conformers, computed (isolated molecules, atoms numbered as in the SMILES, hydrogens last, machine-learned potential, ±0.1 kcal/mol)

**Cc1ccc(-c2ccc(C(C)(C)C)[nH]2)cc1**

conformer: shape | ΔE (kcal/mol)
1: C4-C5-C6-C7 -154°; C8-C9-C10-C11 -118° | 0.00
2: C4-C5-C6-C7 154°; C8-C9-C10-C11 -4° | 0.02

**Cn1ccc(Sc2ccc(S)c(Cl)c2)c1OC(F)(F)F**

1: C4-C5-S6-C7 85°; C5-S6-C7-C8 179°; C9-C10-S11-H28 -174°; C5-C15-O16-C17 91°; C15-O16-C17-F18 175° | 0.00
2: C4-C5-S6-C7 85°; C5-S6-C7-C8 -178°; C9-C10-S11-H28 -177°; C5-C15-O16-C17 -91°; C15-O16-C17-F18 179° | 0.34
3: C4-C5-S6-C7 -83°; C5-S6-C7-C8 -7°; C9-C10-S11-H28 180°; C5-C15-O16-C17 91°; C15-O16-C17-F18 -179° | 0.74
4: C4-C5-S6-C7 -81°; C5-S6-C7-C8 -6°; C9-C10-S11-H28 175°; C5-C15-O16-C17 90°; C15-O16-C17-F18 179° | 0.74